Enthalpies of homolysis, computed (gas phase, 298.15 K, some bonds left out, ±3 kJ/mol)

**NS(=O)(=O)C(F)(F)c1sc(Cl)cc1C#Cc1cccc(C=O)c1**

| bond | radicals formed | enthalpy of homolysis (kJ/mol) |
| --- | --- | --- |
| C-C | NS(=O)(=O)C(F)(F)c1[c]cc(Cl)s1 + [C]#Cc1cccc(C=O)c1 | 600 |
| C-C | [C]#Cc1cc(Cl)sc1C(F)(F)S(N)(=O)=O + O=Cc1c[c]ccc1 | 585 |
| C-H | NS(=O)(=O)C(F)(F)c1sc(Cl)[c]c1C#Cc1cccc(C=O)c1 + hydrogen atom ([H]) | 496 |
| C-H | NS(=O)(=O)C(F)(F)c1sc(Cl)cc1C#Cc1[c]c(C=O)ccc1 + hydrogen atom ([H]) | 481 |
| C-H | NS(=O)(=O)C(F)(F)c1sc(Cl)cc1C#Cc1[c]ccc(C=O)c1 + hydrogen atom ([H]) | 477 |
| C-H | NS(=O)(=O)C(F)(F)c1sc(Cl)cc1C#Cc1cc[c]c(C=O)c1 + hydrogen atom ([H]) | 476 |
| C-H | NS(=O)(=O)C(F)(F)c1sc(Cl)cc1C#Cc1c[c]cc(C=O)c1 + hydrogen atom ([H]) | 474 |
| C-C | NS(=O)(=O)[C](F)F + O=Cc1cccc(C#Cc2[c]sc(Cl)c2)c1 | 473 |
| N-H | [NH]S(=O)(=O)C(F)(F)c1sc(Cl)cc1C#Cc1cccc(C=O)c1 + hydrogen atom ([H]) | 465 |
| C-F | NS(=O)(=O)[C](F)c1sc(Cl)cc1C#Cc1cccc(C=O)c1 + fluorine atom ([F]) | 445 |
| C-C | NS(=O)(=O)C(F)(F)c1sc(Cl)cc1C#Cc1c[c]ccc1 + formyl radical ([CH]=O) | 418 |
| C-Cl | NS(=O)(=O)C(F)(F)c1s[c]cc1C#Cc1cccc(C=O)c1 + chlorine atom ([Cl]) | 408 |
| C-H | NS(=O)(=O)C(F)(F)c1sc(Cl)cc1C#Cc1cccc([C]=O)c1 + hydrogen atom ([H]) | 386 |
| N-S | amino radical ([NH2]) + O=Cc1cccc(C#Cc2cc(Cl)sc2C(F)(F)[S](=O)=O)c1 | 326 |
| C-S | N[S](=O)=O + O=Cc1cccc(C#Cc2cc(Cl)sc2[C](F)F)c1 | 245 |

**NS(=O)(=O)C(O)(CO)c1cccc(CSc2cccnn2)c1**

| bond | radicals formed | enthalpy of homolysis (kJ/mol) |
| --- | --- | --- |
| C-H | NS(=O)(=O)C(O)(CO)c1[c]ccc(CSc2cccnn2)c1 + hydrogen atom ([H]) | 478 |
| C-H | NS(=O)(=O)C(O)(CO)c1cc[c]c(CSc2cccnn2)c1 + hydrogen atom ([H]) | 473 |
| C-H | NS(=O)(=O)C(O)(CO)c1[c]c(CSc2cccnn2)ccc1 + hydrogen atom ([H]) | 471 |
| C-H | NS(=O)(=O)C(O)(CO)c1cccc(CSc2c[c]cnn2)c1 + hydrogen atom ([H]) | 471 |
| C-H | NS(=O)(=O)C(O)(CO)c1cccc(CSc2[c]ccnn2)c1 + hydrogen atom ([H]) | 470 |
| C-H | NS(=O)(=O)C(O)(CO)c1cccc(CSc2cc[c]nn2)c1 + hydrogen atom ([H]) | 462 |
| O-H | NS(=O)(=O)C([O])(CO)c1cccc(CSc2cccnn2)c1 + hydrogen atom ([H]) | 457 |
| N-H | [NH]S(=O)(=O)C(O)(CO)c1cccc(CSc2cccnn2)c1 + hydrogen atom ([H]) | 455 |
| C-H | NS(=O)(=O)C(O)(CO)c1c[c]cc(CSc2cccnn2)c1 + hydrogen atom ([H]) | 448 |
| O-H | NS(=O)(=O)C(O)(C[O])c1cccc(CSc2cccnn2)c1 + hydrogen atom ([H]) | 444 |
| C-C | NS(=O)(=O)[C](O)CO + [c]1cccc(CSc2cccnn2)c1 | 421 |
| C-C | NS(=O)(=O)C(O)(CO)c1c[c]ccc1 + [CH2]Sc1cccnn1 | 411 |
| C-O | [CH2]C(O)(c1cccc(CSc2cccnn2)c1)S(N)(=O)=O + hydroxyl radical ([OH]) | 390 |
| C-H | NS(=O)(=O)C(O)([CH]O)c1cccc(CSc2cccnn2)c1 + hydrogen atom ([H]) | 389 |
| C-O | NS(=O)(=O)[C](CO)c1cccc(CSc2cccnn2)c1 + hydroxyl radical ([OH]) | 367 |
| C-S | NS(=O)(=O)C(O)(CO)c1cccc(C[S])c1 + [c]1cccnn1 | 364 |
| C-H | NS(=O)(=O)C(O)(CO)c1cccc([CH]Sc2cccnn2)c1 + hydrogen atom ([H]) | 359 |
| C-C | NS(=O)(=O)[C](O)c1cccc(CSc2cccnn2)c1 + [CH2]O | 306 |
| C-S | [CH2]c1cccc(C(O)(CO)S(N)(=O)=O)c1 + [S]c1cccnn1 | 270 |
| C-S | N[S](=O)=O + OC[C](O)c1cccc(CSc2cccnn2)c1 | 263 |

**NS(=O)(=O)C(O)(O)c1nc(S)nc(CCS)n1**

| bond | radicals formed | enthalpy of homolysis (kJ/mol) |
| --- | --- | --- |
| N-H | [NH]S(=O)(=O)C(O)(O)c1nc(S)nc(CCS)n1 + hydrogen atom ([H]) | 459 |
| C-C | NS(=O)(=O)C(O)(O)c1n[c]nc(S)n1 + [CH2]CS | 436 |
| C-C | NS(=O)(=O)[C](O)O + SCCc1n[c]nc(S)n1 | 406 |
| C-H | NS(=O)(=O)C(O)(O)c1nc(S)nc(C[CH]S)n1 + hydrogen atom ([H]) | 389 |
| C-O | NS(=O)(=O)[C](O)c1nc(S)nc(CCS)n1 + hydroxyl radical ([OH]) | 378 |
| S-H | NS(=O)(=O)C(O)(O)c1nc([S])nc(CCS)n1 + hydrogen atom ([H]) | 377 |
| C-H | NS(=O)(=O)C(O)(O)c1nc(S)nc([CH]CS)n1 + hydrogen atom ([H]) | 375 |
| C-S | NS(=O)(=O)C(O)(O)c1n[c]nc(CCS)n1 + sulfanyl radical ([SH]) | 371 |
| S-H | NS(=O)(=O)C(O)(O)c1nc(S)nc(CC[S])n1 + hydrogen atom ([H]) | 368 |
| C-C | [CH2]c1nc(S)nc(C(O)(O)S(N)(=O)=O)n1 + [CH2]S | 319 |
| C-S | [CH2]Cc1nc(S)nc(C(O)(O)S(N)(=O)=O)n1 + sulfanyl radical ([SH]) | 318 |
| C-S | N[S](=O)=O + O[C](O)c1nc(S)nc(CCS)n1 | 200 |

**NS(=O)(=O)C(O)C1CC2COCC2C1**

| bond | radicals formed | enthalpy of homolysis (kJ/mol) |
| --- | --- | --- |
| O-H | NS(=O)(=O)C([O])C1CC2COCC2C1 + hydrogen atom ([H]) | 453 |
| N-H | [NH]S(=O)(=O)C(O)C1CC2COCC2C1 + hydrogen atom ([H]) | 449 |
| C-H | NS(=O)(=O)C(O)C1C[C]2COCC2C1 + hydrogen atom ([H]) | 424 |
| C-H | NS(=O)(=O)C(O)C1[CH]C2COCC2C1 + hydrogen atom ([H]) | 411 |
| C-H | NS(=O)(=O)C(O)[C]1CC2COCC2C1 + hydrogen atom ([H]) | 408 |
| C-O | NS(=O)(=O)[CH]C1CC2COCC2C1 + hydroxyl radical ([OH]) | 399 |
| C-H | NS(=O)(=O)C(O)C1CC2[CH]OCC2C1 + hydrogen atom ([H]) | 398 |
| C-H | NS(=O)(=O)[C](O)C1CC2COCC2C1 + hydrogen atom ([H]) | 386 |
| C-C | NS(=O)(=O)[CH]O + [CH]1CC2COCC2C1 | 359 |
| N-S | amino radical ([NH2]) + O=[S](=O)C(O)C1CC2COCC2C1 | 319 |
| C-S | N[S](=O)=O + O[CH]C1CC2COCC2C1 | 301 |

**NS(=O)(=O)C(O)Oc1nonc1C=NO**

| bond | radicals formed | enthalpy of homolysis (kJ/mol) |
| --- | --- | --- |
| C-C | NS(=O)(=O)C(O)Oc1[c]non1 + [CH]=NO | 496 |
| N-H | [NH]S(=O)(=O)C(O)Oc1nonc1C=NO + hydrogen atom ([H]) | 462 |
| C-H | NS(=O)(=O)C(O)Oc1nonc1[C]=NO + hydrogen atom ([H]) | 450 |
| C-O | NS(=O)(=O)[CH]Oc1nonc1C=NO + hydroxyl radical ([OH]) | 418 |
| C-H | NS(=O)(=O)[C](O)Oc1nonc1C=NO + hydrogen atom ([H]) | 403 |
| O-H | NS(=O)(=O)C(O)Oc1nonc1C=N[O] + hydrogen atom ([H]) | 357 |
| N-S | amino radical ([NH2]) + O=[S](=O)C(O)Oc1nonc1C=NO | 324 |
| C-O | NS(=O)(=O)[CH]O + [O]c1nonc1C=NO | 286 |
| C-S | N[S](=O)=O + O[CH]Oc1nonc1C=NO | 286 |
| N-O | [N]=Cc1nonc1OC(O)S(N)(=O)=O + hydroxyl radical ([OH]) | 262 |

**NS(=O)(=O)C1(CNC2CCCC2)CCCCC1**

| bond | radicals formed | enthalpy of homolysis (kJ/mol) |
| --- | --- | --- |
| N-H | [NH]S(=O)(=O)C1(CNC2CCCC2)CCCCC1 + hydrogen atom ([H]) | 442 |
| C-H | NS(=O)(=O)C1(CNC2CCCC2)[CH]CCCC1 + hydrogen atom ([H]) | 418 |
| C-H | NS(=O)(=O)C1(CNC2CCCC2)CC[CH]CC1 + hydrogen atom ([H]) | 415 |
| C-H | NS(=O)(=O)C1(CNC2CCCC2)C[CH]CCC1 + hydrogen atom ([H]) | 412 |
| C-H | NS(=O)(=O)C1(CNC2[CH]CCC2)CCCCC1 + hydrogen atom ([H]) | 408 |
| C-H | NS(=O)(=O)C1(CNC2C[CH]CC2)CCCCC1 + hydrogen atom ([H]) | 404 |
| N-H | NS(=O)(=O)C1(C[N]C2CCCC2)CCCCC1 + hydrogen atom ([H]) | 392 |
| C-H | NS(=O)(=O)C1(CN[C]2CCCC2)CCCCC1 + hydrogen atom ([H]) | 380 |
| C-H | NS(=O)(=O)C1([CH]NC2CCCC2)CCCCC1 + hydrogen atom ([H]) | 368 |
| C-N | [CH2]C1(S(N)(=O)=O)CCCCC1 + [NH]C1CCCC1 | 350 |
| C-N | [NH]CC1(S(N)(=O)=O)CCCCC1 + [CH]1CCCC1 | 349 |
| C-C | NS(=O)(=O)[C]1CCCCC1 + [CH2]NC1CCCC1 | 339 |
| C-S | N[S](=O)=O + C1CC[C](CNC2CCCC2)CC1 | 319 |
| N-S | amino radical ([NH2]) + O=[S](=O)C1(CNC2CCCC2)CCCCC1 | 317 |

**NS(=O)(=O)C1(F)Cc2cccc(C(F)(F)F)c21**

| bond | radicals formed | enthalpy of homolysis (kJ/mol) |
| --- | --- | --- |
| C-F | NS(=O)(=O)C1(F)Cc2cccc([C](F)F)c21 + fluorine atom ([F]) | 491 |
| C-H | NS(=O)(=O)C1(F)Cc2[c]ccc(C(F)(F)F)c21 + hydrogen atom ([H]) | 475 |
| C-H | NS(=O)(=O)C1(F)Cc2cc[c]c(C(F)(F)F)c21 + hydrogen atom ([H]) | 473 |
| C-H | NS(=O)(=O)C1(F)Cc2c[c]cc(C(F)(F)F)c21 + hydrogen atom ([H]) | 468 |
| C-C | NS(=O)(=O)C1(F)Cc2ccc[c]c21 + F[C](F)F | 458 |
| N-H | [NH]S(=O)(=O)C1(F)Cc2cccc(C(F)(F)F)c21 + hydrogen atom ([H]) | 455 |
| C-F | NS(=O)(=O)[C]1Cc2cccc(C(F)(F)F)c21 + fluorine atom ([F]) | 437 |
| C-H | NS(=O)(=O)C1(F)[CH]c2cccc(C(F)(F)F)c21 + hydrogen atom ([H]) | 390 |
| N-S | amino radical ([NH2]) + O=[S](=O)C1(F)Cc2cccc(C(F)(F)F)c21 | 326 |
| C-S | N[S](=O)=O + F[C]1Cc2cccc(C(F)(F)F)c21 | 270 |